**Enthalpies of isomers of C10H19FN2O (computed, gas phase, 298.15 K, ±0.2 kcal/mol)**

isomer: ΔH relative to the lowest isomer listed (kcal/mol)
- CO[C@@H]1CC[C@@H]2NCCCN[C@]2(F)C1: 0.0
- CO[C@@H]1CC[C@H]2NCCCN[C@]2(F)C1: 1.2
- CO[C@@H]1CC[C@@H]2NCCCN[C@@]2(F)C1: 2.7
- CO[C@@H]1CC[C@H]2NCCCN[C@@]2(F)C1: 4.9